# Calculated reaction energies (isolated molecules, 298.15 K, ±2 to 5 kJ/mol)

| reaction | ΔH (kJ/mol) | ΔG (kJ/mol) |
| --- | --- | --- |
| CCN1CNCCC(OC=O)C1 + Cc1cnnnc1N(C)C → CCN1CNCCC(OC(=O)c2cnnnc2N(C)C)C1 + C | -30 | -17 |
| CCN1CNCCC(OC(=O)c2c(N(C)C)nnnc2[N+](=O)[O-])C1 + O → CCN1CNCCC(OC(=O)c2cnnnc2N(C)C)C1 + O[N+](=O)[O-] | 92 | 86 |
| CCN1CNCCC(O)C1 + CN(C)c1nnncc1C(=O)O → CCN1CNCCC(OC(=O)c2cnnnc2N(C)C)C1 + O | -10 | -1 |
| CCN1CNCCC(OC(=O)c2cnnnc2N(C)C)C1Cl + Cl → CCN1CNCCC(OC(=O)c2cnnnc2N(C)C)C1 + ClCl | 149 | 145 |
| O=C(c1ccc(Cl)cc1)C1CCCCCN1 + Cl → O=C(c1ccccc1)C1CCCCCN1 + ClCl | 126 | 123 |
| O=C(c1cccc([N+](=O)[O-])c1)C1CCCCCN1 + O → O=C(c1ccccc1)C1CCCCCN1 + O[N+](=O)[O-] | 128 | 121 |
| CC1CCCCCN1 + O=Cc1ccccc1 → O=C(c1ccccc1)C1CCCCCN1 + C | -30 | -19 |
| CN=C(c1ccccc1)C1CCCCCN1 + O → O=C(c1ccccc1)C1CCCCCN1 + CN | -3 | -7 |
| COC[SiH2]Cc1ccc(C)cc1Cl + Cl → COC[SiH2]Cc1ccc(C)cc1 + ClCl | 127 | 123 |
| COC[SiH2]C + Cc1ccc(C)cc1 → COC[SiH2]Cc1ccc(C)cc1 + C | -12 | 1 |
| COC[SiH2]Cc1ccc(C)c([N+](=O)[O-])c1 + O → COC[SiH2]Cc1ccc(C)cc1 + O[N+](=O)[O-] | 127 | 116 |
| COC[SiH2]Cc1ccc(C)c(Cl)c1 + Cl → COC[SiH2]Cc1ccc(C)cc1 + ClCl | 130 | 123 |
| C[Si](C)(C)C(O)(Cl)CO + Cl → C[Si](C)(C)C(O)CO + ClCl | 159 | 153 |
| C[Si](C)(C)C=CO + O → C[Si](C)(C)C(O)CO | 0 | 46 |
| CC(O)[Si](C)(C)C + CO → C[Si](C)(C)C(O)CO + C | -31 | -22 |
| C[Si](C)(C)C(O)C=O + [H][H] → C[Si](C)(C)C(O)CO | -58 | -23 |
| CC(=O)CS(=O)CCl + O → CC(=O)CSCCl + OO | 208 | 201 |
| CC(O)(O)CSCCl → CC(=O)CSCCl + O | 32 | -19 |
| CC(=O)CSCO + Cl → CC(=O)CSCCl + O | -10 | -16 |
| CN=C(C)CSCCl + O → CC(=O)CSCCl + CN | 7 | 1 |
| CC(F)F + CPc1cccs1 → FC(F)CPc1cccs1 + C | -3 | 8 |
| FC(F)C(Cl)Pc1cccs1 + Cl → FC(F)CPc1cccs1 + ClCl | 103 | 101 |
| O=[N+]([O-])c1ccc(PCC(F)F)s1 + O → FC(F)CPc1cccs1 + O[N+](=O)[O-] | 104 | 98 |
| FC(F)CPc1cc(Cl)cs1 + Cl → FC(F)CPc1cccs1 + ClCl | 114 | 111 |
| CC(C)CO + CCCNC(=O)O → CCCNC(=O)OCC(C)C + O | -18 | -10 |
| CC(C)COC(=O)O + CCCN → CCCNC(=O)OCC(C)C + O | -38 | -33 |
| CC(C)COC(=O)NCC(C)Cl + Cl → CCCNC(=O)OCC(C)C + ClCl | 137 | 130 |
| CC + CCNC(=O)OCC(C)C → CCCNC(=O)OCC(C)C + C | -12 | -8 |
| CCc1cncnc1Oc1cnc2cccc(C(F)F)c2c1 + CO → OCCc1cncnc1Oc1cnc2cccc(C(F)F)c2c1 + C | -27 | -18 |
| OCCc1cncnc1Oc1cnc2c(Cl)ccc(C(F)F)c2c1 + Cl → OCCc1cncnc1Oc1cnc2cccc(C(F)F)c2c1 + ClCl | 111 | 109 |
| O=CCc1cncnc1Oc1cnc2cccc(C(F)F)c2c1 + [H][H] → OCCc1cncnc1Oc1cnc2cccc(C(F)F)c2c1 | -73 | -37 |
| OCCc1cnc(Cl)nc1Oc1cnc2cccc(C(F)F)c2c1 + Cl → OCCc1cncnc1Oc1cnc2cccc(C(F)F)c2c1 + ClCl | 125 | 122 |
| C=CCSC=CC(N)=O → C=CCSC=CC#N + O | 77 | 32 |
| C=C + CCSC=CC#N → C=CCSC=CC#N + C | -23 | -19 |
| C=CCSC(Br)C(Br)C#N → C=CCSC=CC#N + BrBr | 73 | 24 |
| N#CC=CSCC1CC=CCC1 → C=CCSC=CC#N + C=CC=C | 165 | 104 |
| NC(Cl)C(F)CC(F)F + Cl → NCC(F)CC(F)F + ClCl | 138 | 135 |
| CCC(F)CN + FCF → NCC(F)CC(F)F + C | -37 | -30 |
| NCC(F)C(Cl)C(F)F + Cl → NCC(F)CC(F)F + ClCl | 107 | 104 |
| CC(F)CC(F)F + CN → NCC(F)CC(F)F + C | -19 | -10 |
| CN=C(C)C1CCC(C=O)CC1C(C)C + O → CC(=O)C1CCC(C=O)CC1C(C)C + CN | 2 | -5 |
| CC(=O)C1CCC(C(O)O)CC1C(C)C → CC(=O)C1CCC(C=O)CC1C(C)C + O | 15 | -31 |
| CC(=NO)C1CCC(C=O)CC1C(C)C + O → CC(=O)C1CCC(C=O)CC1C(C)C + NO | 48 | 40 |
| CC(C)C1CC(C=O)CCC1C(C)O → CC(=O)C1CCC(C=O)CC1C(C)C + [H][H] | 49 | 8 |
| CC(=O)Oc1ccc(N(C)C)c([N+](=O)[O-])n1 + O → CC(=O)Oc1ccc(N(C)C)cn1 + O[N+](=O)[O-] | 102 | 94 |
| CC + CN(C)c1ccc(OC=O)nc1 → CC(=O)Oc1ccc(N(C)C)cn1 + C | -41 | -39 |
| CC(=O)Oc1cc(Cl)c(N(C)C)cn1 + Cl → CC(=O)Oc1ccc(N(C)C)cn1 + ClCl | 114 | 109 |
| CC(=O)Oc1ccc(N(C)CCl)cn1 + Cl → CC(=O)Oc1ccc(N(C)C)cn1 + ClCl | 137 | 134 |